Calculated bonds broken and formed (gas phase, 298.15 K, bond dissociation enthalpies in kcal/mol, ±0.5 kcal/mol)

O=C(CC1CC1)OCC(F)(F)F + O (water) → O=C(O)OCC(F)(F)F + CC1CC1 (methylcyclopropane); broken C-C in O=C(CC1CC1)OCC(F)(F)F 92.4, O-H in O (water) 118.6; formed C-O in O=C(O)OCC(F)(F)F 112.5, C-H in CC1CC1 (methylcyclopropane) 98.5; ΔH 211.0 - 211.0 = 0.0 kcal/mol

O=C(CC1CC1)OCCl + O (water) → O=C(CO)OCCl + C1CC1 (cyclopropane); broken C-C in O=C(CC1CC1)OCCl 93.1, O-H in O (water) 118.6; formed C-O in O=C(CO)OCCl 90.1, C-H in C1CC1 (cyclopropane) 108.7; ΔH 211.7 - 198.8 = 12.9 kcal/mol

O=C(CC1CC1)OCF + Br (hydrogen bromide) → BrCC1CC1 + O=COCF; broken C-C in O=C(CC1CC1)OCF 91.0, Br-H in Br (hydrogen bromide) 87.2; formed C-Br in BrCC1CC1 68.8, C-H in O=COCF 98.8; ΔH 178.2 - 167.6 = 10.6 kcal/mol

O=C(CC1CC1)OCc1ccccc1 + N (ammonia) → NCc1ccccc1 (aminomethylbenzene) + O=C(O)CC1CC1 (carboxymethylcyclopropane); broken C-O in O=C(CC1CC1)OCc1ccccc1 76.3, N-H in N (ammonia) 107.2; formed C-N in NCc1ccccc1 (aminomethylbenzene) 73.0, O-H in O=C(O)CC1CC1 (carboxymethylcyclopropane) 109.4; ΔH 183.5 - 182.4 = 1.1 kcal/mol